# Electron affinities of radicals, calculated (isolated molecules, 298.15 K, machine-learned potential, ±0.5 kcal/mol)

{"radical": "C=CC[C](C=O)CCCl", "anion": "C=CC[C-](C=O)CCCl", "electron_affinity_kcal_per_mol": 50.6}